# Conformers, calculated (gas phase, atoms numbered as in the SMILES, hydrogens last, machine-learned potential, ±0.004 eV)

## O=[N+]([O-])c1ccc(NC(=S)NO)cc1

conformer: shape, relative energy (eV)
- 1: O1-N2-C4-C5 1°; C6-C7-N8-C9 -21°; C7-N8-C9-S10 -1°; N8-C9-N11-O12 24°; C9-N11-O12-H19 -126°; hydrogen bond N8-H···O12 2.02 Å, 0.000
- 2: O1-N2-C4-C5 -177°; C6-C7-N8-C9 -34°; C7-N8-C9-S10 176°; N8-C9-N11-O12 -171°; C9-N11-O12-H19 -2°, 0.084
- 3: O1-N2-C4-C5 -178°; C6-C7-N8-C9 159°; C7-N8-C9-S10 155°; N8-C9-N11-O12 -42°; C9-N11-O12-H19 115°, 0.150
- 4: O1-N2-C4-C5 -1°; C6-C7-N8-C9 -146°; C7-N8-C9-S10 6°; N8-C9-N11-O12 176°; C9-N11-O12-H19 -1°, 0.152

## COC(=O)N1CCN(C2CC2)CC1

- 1: C1-O2-C3-O4 -2°; O2-C3-N5-C6 171°; C7-N8-C9-C10 -153°, 0.000
- 2: C1-O2-C3-O4 0°; O2-C3-N5-C6 4°; C7-N8-C9-C10 -153°, 0.005
- 3: C1-O2-C3-O4 0°; O2-C3-N5-C6 168°; C7-N8-C9-C10 84°, 0.008
- 4: C1-O2-C3-O4 -1°; O2-C3-N5-C6 12°; C7-N8-C9-C10 -82°, 0.127

## C=NC(=O)C[SiH3]

- 1: C1-N2-C3-O4 -51°; N2-C3-C5-Si6 87°, 0.000
- 2: C1-N2-C3-O4 59°; N2-C3-C5-Si6 175°, 0.050

## CC(C)/C=C/[C@@H](C=O)CC#N

- 1: C1-C2-C4-C5 121°; C4-C5-C6-C7 118°; C5-C6-C7-O8 119°; C5-C6-C9-C10 64°, 0.000
- 2: C1-C2-C4-C5 4°; C4-C5-C6-C7 121°; C5-C6-C7-O8 120°; C5-C6-C9-C10 64°, 0.009
- 3: C1-C2-C4-C5 115°; C4-C5-C6-C7 -30°; C5-C6-C7-O8 121°; C5-C6-C9-C10 58°, 0.029
- 4: C1-C2-C4-C5 122°; C4-C5-C6-C7 112°; C5-C6-C7-O8 133°; C5-C6-C9-C10 -52°, 0.043
- 5: C1-C2-C4-C5 -116°; C4-C5-C6-C7 113°; C5-C6-C7-O8 105°; C5-C6-C9-C10 173°, 0.048

## CC(C)/C=C\[C@@H](C=O)CC#N

- 1: C1-C2-C4-C5 121°; C4-C5-C6-C7 128°; C5-C6-C7-O8 120°; C5-C6-C9-C10 65°, 0.000
- 2: C1-C2-C4-C5 119°; C4-C5-C6-C7 -54°; C5-C6-C7-O8 133°; C5-C6-C9-C10 60°, 0.068
- 3: C1-C2-C4-C5 120°; C4-C5-C6-C7 99°; C5-C6-C7-O8 132°; C5-C6-C9-C10 -53°, 0.077
- 4: C1-C2-C4-C5 112°; C4-C5-C6-C7 -37°; C5-C6-C7-O8 142°; C5-C6-C9-C10 -61°, 0.078
- 5: C1-C2-C4-C5 122°; C4-C5-C6-C7 -58°; C5-C6-C7-O8 120°; C5-C6-C9-C10 166°, 0.114

## C[C@@H](N)CCc1ccccc1

- 1: C1-C2-N3-H16 59°; C1-C2-C4-C5 174°; C2-C4-C5-C6 -63°; C4-C5-C6-C7 98°, 0.000
- 2: C1-C2-N3-H16 -171°; C1-C2-C4-C5 179°; C2-C4-C5-C6 -175°; C4-C5-C6-C7 93°, 0.023
- 3: C1-C2-N3-H16 -177°; C1-C2-C4-C5 64°; C2-C4-C5-C6 61°; C4-C5-C6-C7 69°, 0.031
- 4: C1-C2-N3-H16 -179°; C1-C2-C4-C5 175°; C2-C4-C5-C6 -178°; C4-C5-C6-C7 91°, 0.045
- 5: C1-C2-N3-H16 -54°; C1-C2-C4-C5 -57°; C2-C4-C5-C6 -175°; C4-C5-C6-C7 -91°, 0.049